Enthalpies of homolysis, computed (gas phase, 298.15 K, some bonds left out, machine-learned potential, ±2 kJ/mol):

C#CC1C(NC(C)=O)N1P(C)C:

bond: radicals formed | enthalpy of homolysis (kJ/mol)
C-H: [C]#CC1C(NC(C)=O)N1P(C)C + [H] (hydrogen atom) | 561.4
C-C: [C]#C + CC(=O)NC1[CH]N1P(C)C | 541.6
N-H: C#CC1C([N]C(C)=O)N1P(C)C + [H] (hydrogen atom) | 439.6
C-N: C#CC1[CH]N1P(C)C + CC([NH])=O | 433.1
C-H: C#CC1[C](NC(C)=O)N1P(C)C + [H] (hydrogen atom) | 431.1
C-H: C#CC1C(NC(C)=O)N1P([CH2])C + [H] (hydrogen atom) | 414.8
C-H: C#CC1C(NC([CH2])=O)N1P(C)C + [H] (hydrogen atom) | 411.8
C-H: C#C[C]1C(NC(C)=O)N1P(C)C + [H] (hydrogen atom) | 397.1
C-N: C#CC1C([NH])N1P(C)C + C[C]=O (acetyl radical) | 396.6
C-C: C#CC1C(N[C]=O)N1P(C)C + [CH3] (methyl radical) | 374.5
N-P: C#CC1[N]C1NC(C)=O + C[P]C | 321.6
C-P: C#CC1C(NC(C)=O)N1[P]C + [CH3] (methyl radical) | 304.4

C#CC1C(P(C)C)C1S(=O)(=O)NC(=O)c1nncs1:

C-C: [C]#C + CP(C)C1[CH]C1S(=O)(=O)NC(=O)c1nncs1 | 560.5
C-H: [C]#CC1C(P(C)C)C1S(=O)(=O)NC(=O)c1nncs1 + [H] (hydrogen atom) | 559.7
C-H: C#CC1C(P(C)C)C1S(=O)(=O)NC(=O)c1nn[c]s1 + [H] (hydrogen atom) | 484.3
N-H: C#CC1C(P(C)C)C1S(=O)(=O)[N]C(=O)c1nncs1 + [H] (hydrogen atom) | 483.7
C-H: C#CC1[C](S(=O)(=O)NC(=O)c2nncs2)C1P(C)C + [H] (hydrogen atom) | 460.9
C-C: C#CC1C(P(C)C)C1S(=O)(=O)N[C]=O + [c]1nncs1 | 440.5
C-H: C#CC1[C](P(C)C)C1S(=O)(=O)NC(=O)c1nncs1 + [H] (hydrogen atom) | 425.9
C-H: C#CC1C(P([CH2])C)C1S(=O)(=O)NC(=O)c1nncs1 + [H] (hydrogen atom) | 420.0
C-H: C#C[C]1C(P(C)C)C1S(=O)(=O)NC(=O)c1nncs1 + [H] (hydrogen atom) | 414.7
C-N: C#CC1C(P(C)C)C1S([NH])(=O)=O + O=[C]c1nncs1 | 411.5
C-S: C#CC1[CH]C1P(C)C + O=C(N[S](=O)=O)c1nncs1 | 365.0
C-P: C#CC1[CH]C1S(=O)(=O)NC(=O)c1nncs1 + C[P]C | 358.9
N-S: C#CC1C(P(C)C)C1[S](=O)=O + [NH]C(=O)c1nncs1 | 346.2
C-P: C#CC1C([P]C)C1S(=O)(=O)NC(=O)c1nncs1 + [CH3] (methyl radical) | 321.3

C#CC1CC(Br)(C=C)N(C(=O)O)S1:

C-H: [C]#CC1CC(Br)(C=C)N(C(=O)O)S1 + [H] (hydrogen atom) | 560.5
C-C: [C]#C + C=CC1(Br)C[CH]SN1C(=O)O | 481.6
C-H: [CH]=CC1(Br)CC(C#C)SN1C(=O)O + [H] (hydrogen atom) | 463.1
C-H: C#CC1CC(Br)([C]=C)N(C(=O)O)S1 + [H] (hydrogen atom) | 452.0
C-O: C#CC1CC(Br)(C=C)N([C]=O)S1 + [OH] (hydroxyl radical) | 444.1
C-C: C#CC1C[C](Br)N(C(=O)O)S1 + [CH]=C (vinyl radical) | 402.3
C-H: C#C[C]1CC(Br)(C=C)N(C(=O)O)S1 + [H] (hydrogen atom) | 343.5
C-N: C#CC1CC(Br)(C=C)[N]S1 + O=[C]O | 289.9
C-Br: C#CC1C[C](C=C)N(C(=O)O)S1 + [Br] (bromine atom) | 213.5